Effects of one substituent, computed (gas phase, 298.15 K, ±2 kJ/mol)

**Bond dissociation enthalpy**

substituent: molecule, product, bond dissociation enthalpy (kJ/mol)
allyl: C=CCCC(=O)Oc1ccccc1, C=CC[CH]C(=O)Oc1ccccc1 + [H], 395
oxiranyl: O=C(CC1CO1)Oc1ccccc1, O=C([CH]C1CO1)Oc1ccccc1 + [H], 387
methyl: CCC(=O)Oc1ccccc1, C[CH]C(=O)Oc1ccccc1 + [H], 391
aminomethyl: NCCC(=O)Oc1ccccc1, NC[CH]C(=O)Oc1ccccc1 + [H], 399
ethynyl: C#CCC(=O)Oc1ccccc1, C#C[CH]C(=O)Oc1ccccc1 + [H], 358
methylthio: CSCC(=O)Oc1ccccc1, CS[CH]C(=O)Oc1ccccc1 + [H], 359
4-pyridyl: O=C(Cc1ccncc1)Oc1ccccc1, O=C([CH]c1ccncc1)Oc1ccccc1 + [H], 359
cyano: N#CCC(=O)Oc1ccccc1, N#C[CH]C(=O)Oc1ccccc1 + [H], 380

**Deprotonation enthalpy**

substituent: molecule, product, deprotonation enthalpy (kJ/mol)
H: CC(=O)CCNC(C)=O, CC(=O)CC[N-]C(C)=O, 1487
cyclobutyl: CC(=O)CCNC(=O)CC1CCC1, CC(=O)CC[N-]C(=O)CC1CCC1, 1480
2-hydroxyethyl: CC(=O)CCNC(=O)CCCO, CC(=O)CC[N-]C(=O)CCCO, 1441
methylthio: CSCC(=O)NCCC(C)=O, CSCC(=O)[N-]CCC(C)=O, 1472
2-furyl: CC(=O)CCNC(=O)Cc1ccco1, CC(=O)CC[N-]C(=O)Cc1ccco1, 1467
chloro: CC(=O)CCNC(=O)CCl, CC(=O)CC[N-]C(=O)CCl, 1462

**Imine formation with methylamine with CN**

substituent: molecule, product, reaction enthalpy (kJ/mol)
fluoromethyl: O=C(O)C(=O)CF, CN=C(CF)C(=O)O + O, -28
benzyl: O=C(O)C(=O)Cc1ccccc1, CN=C(Cc1ccccc1)C(=O)O + O, -27
trifluoromethyl: O=C(O)C(=O)C(F)(F)F, CN=C(C(=O)O)C(F)(F)F + O, -35
H: O=CC(=O)O, CN=CC(=O)O + O, -44
carboxymethyl: O=C(O)CC(=O)C(=O)O, CN=C(CC(=O)O)C(=O)O + O, -32
4-fluorophenyl: O=C(O)C(=O)c1ccc(F)cc1, CN=C(C(=O)O)c1ccc(F)cc1 + O, -18
4-cyanophenyl: N#Cc1ccc(C(=O)C(=O)O)cc1, CN=C(C(=O)O)c1ccc(C#N)cc1 + O, -23
isopropenyl: C=C(C)C(=O)C(=O)O, C=C(C)C(=NC)C(=O)O + O, -12